## Enthalpies of isomers (calculated, isolated molecules, 298.15 K, ±1.3 kJ/mol)

### C7H12O2S2

{"isomer": "C[C@H]1CS[C@H](C=O)S[C@H]1CO", "relative_enthalpy_kj_per_mol": 5}
{"isomer": "C[C@H]1CS[C@H](C=O)S[C@@H]1CO", "relative_enthalpy_kj_per_mol": 13}
{"isomer": "C[C@H]1CS[C@@H](C=O)S[C@H]1CO", "relative_enthalpy_kj_per_mol": 15}
{"isomer": "C[C@H]1CS[C@@H](C=O)S[C@@H]1CO", "relative_enthalpy_kj_per_mol": 0}

### C5H9ClO3

{"isomer": "OC(O)(CCl)C[C@H]1CO1", "relative_enthalpy_kj_per_mol": 0}
{"isomer": "OC(O)(CCCl)[C@H]1CO1", "relative_enthalpy_kj_per_mol": 3}
{"isomer": "CO[C@](O)(Cl)C[C@@H]1CO1", "relative_enthalpy_kj_per_mol": 34}

### C11H21N5O2S2

{"isomer": "O=S(=O)(N[C@H]1CC[C@H]2NCC[C@H]2N1)[C@@H]1N[C@H]2CN[C@@H]2S1", "relative_enthalpy_kj_per_mol": 116}
{"isomer": "O=S(=O)(N[C@H]1CC[C@H]2NCC[C@H]2N1)[C@H]1N[C@H]2CN[C@@H]2S1", "relative_enthalpy_kj_per_mol": 125}
{"isomer": "O=S(=O)(N[C@H]1CC[C@H]2NCC[C@H]2N1)[C@@H]1N[C@H]2CN[C@H]2S1", "relative_enthalpy_kj_per_mol": 0}